Calculated proton affinities of CN(C)c1csc(C=O)n1 (gas phase, 298.15 K, from a machine-learned potential, ±0.5 kcal/mol)

ion formed	atom	proton affinity (kcal/mol)
CN(C)c1csc(C=O)[nH+]1	N	217.8
C[NH+](C)c1csc(C=O)n1	N	215.3
CN(C)c1csc(C=[OH+])n1	O	209.2